Computed conformers (isolated molecules, atoms numbered as in the SMILES, hydrogens last, from a machine-learned potential, ±0.4 kJ/mol)

**O=C(C[C@H](c1ncccn1)[C@@H]1CCO1)c1ccc2nncnc2c1**

{"conformer": "1", "shape": "O1-C2-C3-C4 -11°; C2-C3-C4-C5 -60°; C3-C4-C5-N6 -23°; C3-C4-C11-C12 170°; O1-C2-C15-C16 2°", "energy_above_the_lowest_kj_per_mol": 0.0}
{"conformer": "2", "shape": "O1-C2-C3-C4 -7°; C2-C3-C4-C5 -63°; C3-C4-C5-N6 -22°; C3-C4-C11-C12 56°; O1-C2-C15-C16 -172°", "energy_above_the_lowest_kj_per_mol": 2.0}
{"conformer": "3", "shape": "O1-C2-C3-C4 -6°; C2-C3-C4-C5 -64°; C3-C4-C5-N6 -20°; C3-C4-C11-C12 55°; O1-C2-C15-C16 -173°", "energy_above_the_lowest_kj_per_mol": 2.1}
{"conformer": "4", "shape": "O1-C2-C3-C4 -92°; C2-C3-C4-C5 -67°; C3-C4-C5-N6 -72°; C3-C4-C11-C12 46°; O1-C2-C15-C16 17°", "energy_above_the_lowest_kj_per_mol": 2.3}
{"conformer": "5", "shape": "O1-C2-C3-C4 106°; C2-C3-C4-C5 -76°; C3-C4-C5-N6 -70°; C3-C4-C11-C12 44°; O1-C2-C15-C16 175°", "energy_above_the_lowest_kj_per_mol": 5.1}

**CSC1=NCCO1**

{"conformer": "1", "shape": "C1-S2-C3-N4 1°", "energy_above_the_lowest_kj_per_mol": 0.0}
{"conformer": "2", "shape": "C1-S2-C3-N4 176°", "energy_above_the_lowest_kj_per_mol": 9.4}